## Computed isomers (isolated molecules, 298.15 K, ±1 kJ/mol)

### C11H18S

isomer	relative enthalpy (kJ/mol)
C1C[C@H]2C[C@H]3CSCC[C@@H]3[C@H]2C1	0.0
C1C[C@H]2C[C@H]3CSCC[C@H]3[C@H]2C1	13.7
C1C[C@H]2C[C@H]3CSCC[C@H]3[C@@H]2C1	43.4
C1C[C@H]2C[C@H]3CSCC[C@@H]3[C@@H]2C1	60.9

### C15H28BNO2S

isomer	relative enthalpy (kJ/mol)
OB(O)[C@]12CCCCC[C@@H]1SCCC[C@@H]1CNCC[C@H]12	0.0
OB(O)[C@]12CCCCC[C@H]1SCCC[C@@H]1CNCC[C@H]12	8.9
OB(O)[C@]12CCCCC[C@H]1SCCC[C@H]1CNCC[C@H]12	37.1
OB(O)[C@]12CCCCC[C@H]1SCCC[C@@H]1CNCC[C@@H]12	45.3

### C12H13NO

isomer	relative enthalpy (kJ/mol)
N#CC[C@H]1C=CCC[C@@H]1c1ccco1	0.0
N#CC[C@H]1C=CCC[C@H]1c1ccco1	5.6